# Computed bond lengths and angles (isolated molecules, atoms numbered as in the SMILES, hydrogens last)

## B(Cc1ccncc1)Oc1ccccc1

bond	length (Å)
B1-C2	1.573
C2-C3	1.507
C3:C4	1.395
C4:C5	1.388
C5:N6	1.336
N6:C7	1.335
C7:C8	1.389
B1-O9	1.355
O9-C10	1.381
C10:C11	1.388
C11:C12	1.391
C12:C13	1.390
C13:C14	1.391
C14:C15	1.389
C8:C3	1.393
C15:C10	1.388

angle	value (degrees)
C2-B1-O9	117.3
B1-C2-C3	106.4
C2-C3-C4	121.0
C2-C3-C8	122.1
C4-C3-C8	116.9
C3-C4-C5	119.4
C4-C5-N6	124.0
C5-N6-C7	116.4
N6-C7-C8	124.0
C7-C8-C3	119.4
B1-O9-C10	122.5
O9-C10-C11	121.0
O9-C10-C15	117.7
C11-C10-C15	121.2

## BCC#N

bond	length (Å)
B1-C2	1.568
C2-C3	1.457
C3#N4	1.156

angle	value (degrees)
B1-C2-C3	116.5
C2-C3-N4	179.0

## BCC(C)=O

bond	length (Å)
B1-C2	1.561
C2-C3	1.505
C3-C4	1.507
C3=O5	1.212

angle	value (degrees)
B1-C2-C3	114.7
C2-C3-C4	117.1
C2-C3-O5	121.1
C4-C3-O5	121.8

## BCC(F)F

bond	length (Å)
B1-C2	1.559
C2-C3	1.498
C3-F4	1.362
C3-F5	1.364

angle	value (degrees)
B1-C2-C3	115.3
C2-C3-F4	111.1
C2-C3-F5	109.7
F4-C3-F5	106.5

## BCC(N)=O

bond	length (Å)
B1-C2	1.562
C2-C3	1.505
C3-N4	1.364
C3=O5	1.215

angle	value (degrees)
B1-C2-C3	114.4
C2-C3-N4	115.4
C2-C3-O5	122.4
N4-C3-O5	122.1